Bonds broken and formed, computed (isolated molecules, 298.15 K, bond dissociation enthalpies in kcal/mol, ±0.6 kcal/mol)

FC(F)(F)CCC(CBr)c1ccccc1 + F -> FC(CBr)c1ccccc1 + CCC(F)(F)F: ΔH 11.0 kcal/mol
  broken: C-C in FC(F)(F)CCC(CBr)c1ccccc1 76.8, F-H in F 136.3
  formed: C-F in FC(CBr)c1ccccc1 99.2, C-H in CCC(F)(F)F 102.9